## Isomers (calculated, gas phase, 298.15 K, ±0.9 kJ/mol)

### C8H8N2O

{"isomer": "N#C[C@H]1CCC(=O)[C@@H](C#N)C1", "enthalpy_above_the_lowest_of_these_kj_per_mol": 5.8}
{"isomer": "N#C[C@H]1CCC(=O)[C@H](C#N)C1", "enthalpy_above_the_lowest_of_these_kj_per_mol": 0.0}

### C5H9NO3S2

{"isomer": "C[S@](=O)C[C@@](O)(C#N)[S@](C)=O", "enthalpy_above_the_lowest_of_these_kj_per_mol": 3.7}
{"isomer": "C[S@@](=O)C[C@@](O)(C#N)[S@](C)=O", "enthalpy_above_the_lowest_of_these_kj_per_mol": 3.7}
{"isomer": "C[S@](=O)C[C@](O)(C#N)[S@](C)=O", "enthalpy_above_the_lowest_of_these_kj_per_mol": 0.2}
{"isomer": "C[S@@](=O)C[C@](O)(C#N)[S@](C)=O", "enthalpy_above_the_lowest_of_these_kj_per_mol": 0.0}

### C10H11N3O2

{"isomer": "NC(=O)[C@H]1C(=O)N[C@H]1c1ccc(N)cc1", "enthalpy_above_the_lowest_of_these_kj_per_mol": 5.9}
{"isomer": "NC(=O)[C@H]1C(=O)N[C@@H]1c1ccc(N)cc1", "enthalpy_above_the_lowest_of_these_kj_per_mol": 0.0}

### C9H14N2O2S

{"isomer": "ON[C@H]1SCCC[C@@H]1Oc1cc[nH]c1", "enthalpy_above_the_lowest_of_these_kj_per_mol": 8.7}
{"isomer": "ON[C@H]1SCCC[C@H]1Oc1cc[nH]c1", "enthalpy_above_the_lowest_of_these_kj_per_mol": 0.0}